Computed geometry and vibrations (gas phase, Å, at the energy minimum)

**FC(F)[C@@H]1N[C@H]1F, C3H4F3N**

Harmonic vibrations (cm^-1): 75, 174, 222, 323, 441, 533, 540, 734, 813, 932, 973, 1036, 1065, 1107, 1124, 1181, 1183, 1241, 1303, 1348, 1393, 1422, 1491, 3110, 3189, 3199, 3531
Zero-point energy: 201.5 kJ/mol
Entropy at 298.15 K (vibrations below 60 cm^-1 counted as 60): 336.3 J/(mol K)
Rotational constants (GHz): 6.147, 1.569, 1.468

11
C3H4F3N
F -2.29 -0.77 -0.70
H -1.60 0.66 0.55
C 0.09 -0.51 -0.31
N -0.40 0.50 -1.27
F 2.32 -0.04 0.21
H 0.26 -1.48 -0.75
H 1.11 -0.81 1.58
C -1.28 0.01 -0.25
H -0.07 1.43 -1.03
C 1.08 -0.12 0.74
F 0.78 1.12 1.23

**F[C@@H]1N[C@@H]1Oc1ccccc1, C8H8FNO**

Harmonic vibrations (cm^-1): 48, 64, 119, 193, 248, 355, 418, 459, 509, 526, 593, 626, 660, 700, 763, 820, 829, 841, 878, 898, 914, 977, 998, 1017, 1046, 1057, 1092, 1105, 1167, 1171, 1192, 1208, 1233, 1261, 1308, 1330, 1358, 1394, 1488, 1495, 1533, 1641, 1653, 3132, 3182, 3185, 3193, 3206, 3213, 3221, 3547
Zero-point energy: 389.2 kJ/mol
Entropy at 298.15 K (vibrations below 60 cm^-1 counted as 60): 396.2 J/(mol K)
Rotational constants (GHz): 3.252, 0.600, 0.529

19
C8H8FNO
H 1.68 1.92 0.88
C -1.98 1.29 -0.18
H 0.07 3.81 0.76
C 1.72 -2.76 -0.36
O 1.19 -0.51 0.37
N 0.63 -2.28 -1.17
C -1.08 0.22 -0.11
H -3.00 1.10 -0.48
C -1.58 2.58 0.13
C 0.23 0.47 0.27
F 2.95 -2.34 -0.74
H -2.28 3.40 0.08
H 1.74 -3.79 -0.03
C -0.26 2.81 0.51
H -1.41 -0.77 -0.39
C 0.77 -1.80 0.21
H 0.05 -2.14 0.95
C 0.65 1.76 0.59
H -0.10 -2.96 -1.29

**F[C@@H]1N[C@H]1Oc1ccccc1, C8H8FNO**

Harmonic vibrations (cm^-1): 47, 87, 108, 222, 275, 330, 365, 420, 513, 519, 562, 608, 626, 704, 767, 800, 840, 854, 911, 930, 978, 984, 1001, 1016, 1044, 1054, 1103, 1112, 1136, 1172, 1194, 1205, 1231, 1271, 1299, 1326, 1352, 1360, 1489, 1495, 1533, 1640, 1652, 3168, 3187, 3193, 3194, 3205, 3210, 3215, 3534
Zero-point energy: 389.1 kJ/mol
Entropy at 298.15 K (vibrations below 60 cm^-1 counted as 60): 395.0 J/(mol K)
Rotational constants (GHz): 3.839, 0.536, 0.487

19
C8H8FNO
C -0.39 -0.92 -1.74
H 1.63 -0.98 2.61
O -0.78 0.23 -1.07
H 1.01 -1.32 0.25
H 1.47 -0.14 -2.20
C 0.56 -0.52 0.82
H 0.63 0.86 3.93
C -0.19 -0.78 -3.18
N 0.95 -1.00 -2.33
H -1.02 2.37 2.86
F -0.49 -1.81 -4.01
C -0.94 1.38 0.97
C -0.37 0.34 0.24
C 0.91 -0.32 2.16
C -0.58 1.56 2.29
H -1.66 2.02 0.48
H -0.35 0.17 -3.65
C 0.35 0.71 2.89
H -0.74 -1.84 -1.31

**F[C@@H]1N[C@@H]1[SiH3], C2H6FNSi**

Harmonic vibrations (cm^-1): 103, 156, 215, 463, 505, 580, 688, 734, 802, 925, 941, 959, 968, 978, 1008, 1104, 1159, 1249, 1261, 1364, 1439, 2253, 2259, 2298, 3122, 3186, 3531
Zero-point energy: 204.9 kJ/mol
Entropy at 298.15 K (vibrations below 60 cm^-1 counted as 60): 323.6 J/(mol K)
Rotational constants (GHz): 6.926, 2.859, 2.323

11
C2H6FNSi
C 0.46 0.26 -0.18
H -1.24 2.12 0.87
F -1.30 -1.04 -1.28
H -1.68 -0.18 1.47
H 1.71 -1.41 -0.45
C 0.01 -0.66 -1.23
N 0.76 -1.22 -0.16
H 0.20 1.00 2.42
H 1.28 0.92 -0.47
Si -0.64 0.82 1.22
H 0.43 -0.61 -2.22

**F[C@@H]1N[C@@H]1c1ccc(Cl)cc1, C8H7ClFN**

Harmonic vibrations (cm^-1): 43, 72, 140, 179, 278, 319, 347, 416, 440, 492, 533, 590, 639, 679, 738, 784, 829, 840, 857, 927, 953, 964, 990, 1033, 1036, 1117, 1120, 1124, 1170, 1195, 1223, 1234, 1268, 1312, 1332, 1401, 1429, 1476, 1536, 1623, 1651, 3145, 3177, 3182, 3206, 3214, 3220, 3551
Zero-point energy: 353.0 kJ/mol
Entropy at 298.15 K (vibrations below 60 cm^-1 counted as 60): 402.3 J/(mol K)
Rotational constants (GHz): 2.843, 0.447, 0.422

18
C8H7ClFN
H -0.41 -1.90 1.46
C 0.06 1.33 -1.74
H 1.79 -1.64 2.64
C 0.57 0.30 -0.96
F 2.38 -0.07 1.52
C -0.18 -0.23 0.09
N 1.57 -2.02 0.49
H 1.56 -3.00 0.72
C -1.98 1.31 -0.44
H -2.05 -0.13 1.14
Cl -1.85 3.10 -2.45
H 1.55 -0.10 -1.16
H -2.97 1.70 -0.25
C -1.21 1.82 -1.47
C 1.64 -1.20 1.66
C 0.35 -1.31 0.95
H 0.64 1.75 -2.55
C -1.45 0.28 0.34

**F[C@@H]1N[C@@H]1c1ccccc1, C8H8FN**

Harmonic vibrations (cm^-1): 44, 101, 187, 240, 390, 411, 436, 498, 574, 626, 644, 709, 760, 787, 831, 860, 924, 938, 954, 990, 1007, 1018, 1031, 1051, 1100, 1121, 1169, 1174, 1198, 1224, 1234, 1270, 1331, 1357, 1404, 1461, 1496, 1538, 1634, 1657, 3141, 3169, 3181, 3183, 3194, 3206, 3215, 3550
Zero-point energy: 378.2 kJ/mol
Entropy at 298.15 K (vibrations below 60 cm^-1 counted as 60): 372.7 J/(mol K)
Rotational constants (GHz): 3.063, 0.884, 0.804

18
C8H8FN
H -1.25 3.55 0.27
C -1.36 0.28 -0.64
C 0.78 0.83 0.32
H 0.60 -3.42 0.71
H 1.03 2.86 0.96
H -0.24 -2.05 -1.21
H 1.77 0.52 0.62
C -0.92 2.53 0.13
H -2.03 -0.44 -1.09
C 0.35 2.14 0.51
H -2.78 1.89 -0.76
C 0.32 -1.53 -0.44
C 0.83 -2.36 0.66
C -0.08 -0.11 -0.25
N 1.76 -1.86 -0.30
H 2.05 -2.57 -0.95
F 0.95 -1.83 1.90
C -1.78 1.60 -0.45